## Calculated conformers (isolated molecules, atoms numbered as in the SMILES, hydrogens last, from a machine-learned potential, ±0.004 eV)

### C[C@H]1CC[C@@H]1F

conformer	shape	relative energy (eV)
1	differs in other angles	0.000
2	differs in other angles	0.112

### C[C@H]1CC[C@@H]1N(C)C

conformer	shape	relative energy (eV)
1	C4-C5-N6-C7 -171°	0.000
2	C4-C5-N6-C7 77°	0.070
3	C4-C5-N6-C7 -62°	0.085
4	C4-C5-N6-C7 -54°	0.165
5	C4-C5-N6-C7 76°	0.167

### C[C@H]1CC[C@H]1[S@](C)=O

conformer	shape	relative energy (eV)
1	C4-C5-S6-C7 -70°	0.000
2	C4-C5-S6-C7 170°	0.044
3	C4-C5-S6-C7 42°	0.144

### C[C@H]1CC[C@H]1[S@@](C)=O

conformer	shape	relative energy (eV)
1	C4-C5-S6-C7 -75°	0.000
2	C4-C5-S6-C7 180°	0.072
3	C4-C5-S6-C7 49°	0.204
4	C4-C5-S6-C7 37°	0.211

### C[C@H]1CC[C@@H]1[S@](C)=O

conformer	shape	relative energy (eV)
1	C4-C5-S6-C7 67°	0.000
2	C4-C5-S6-C7 73°	0.069
3	C4-C5-S6-C7 -176°	0.077
4	C4-C5-S6-C7 -46°	0.134
5	C4-C5-S6-C7 -60°	0.136

### C[C@H]1CC[C@H]1c1ccc(C(F)(F)F)cc1

conformer	shape	relative energy (eV)
1	C4-C5-C6-C7 -11°; C8-C9-C10-F11 -94°	0.000
2	C4-C5-C6-C7 -163°; C8-C9-C10-F11 -89°	0.018